Dissociation curves, calculated (isolated molecules, molecules kept rigid in the shapes that they have in contact, zero with the same shapes far apart, from a machine-learned potential, ±0.004 eV)

CCC(N)=S and COC, H···O:

{"distance_angstrom": 1.47, "interaction_energy_ev": -0.127}
{"distance_angstrom": 1.67, "interaction_energy_ev": -0.337}
{"distance_angstrom": 1.87, "interaction_energy_ev": -0.382}
{"distance_angstrom": 2.07, "interaction_energy_ev": -0.358}
{"distance_angstrom": 2.27, "interaction_energy_ev": -0.310}
{"distance_angstrom": 2.57, "interaction_energy_ev": -0.234}
{"distance_angstrom": 2.87, "interaction_energy_ev": -0.171}
{"distance_angstrom": 3.37, "interaction_energy_ev": -0.102}
{"distance_angstrom": 3.87, "interaction_energy_ev": -0.063}
{"distance_angstrom": 4.87, "interaction_energy_ev": -0.027}
{"distance_angstrom": 5.87, "interaction_energy_ev": -0.014}
{"distance_angstrom": 7.87, "interaction_energy_ev": -0.005}

CO[C@@H](C)C=O and ClC(Cl)Cl, C···Cl:

{"distance_angstrom": 3.47, "interaction_energy_ev": -0.130}
{"distance_angstrom": 3.67, "interaction_energy_ev": -0.232}
{"distance_angstrom": 3.87, "interaction_energy_ev": -0.255}
{"distance_angstrom": 4.07, "interaction_energy_ev": -0.241}
{"distance_angstrom": 4.27, "interaction_energy_ev": -0.212}
{"distance_angstrom": 4.57, "interaction_energy_ev": -0.165}
{"distance_angstrom": 4.87, "interaction_energy_ev": -0.125}
{"distance_angstrom": 5.37, "interaction_energy_ev": -0.078}
{"distance_angstrom": 5.87, "interaction_energy_ev": -0.049}
{"distance_angstrom": 6.87, "interaction_energy_ev": -0.022}
{"distance_angstrom": 7.87, "interaction_energy_ev": -0.012}
{"distance_angstrom": 9.87, "interaction_energy_ev": -0.004}

C1CO1 and CCl, C···Cl:

{"distance_angstrom": 3.27, "interaction_energy_ev": -0.075}
{"distance_angstrom": 3.47, "interaction_energy_ev": -0.156}
{"distance_angstrom": 3.67, "interaction_energy_ev": -0.174}
{"distance_angstrom": 3.87, "interaction_energy_ev": -0.164}
{"distance_angstrom": 4.07, "interaction_energy_ev": -0.143}
{"distance_angstrom": 4.37, "interaction_energy_ev": -0.110}
{"distance_angstrom": 4.67, "interaction_energy_ev": -0.083}
{"distance_angstrom": 5.17, "interaction_energy_ev": -0.051}
{"distance_angstrom": 5.67, "interaction_energy_ev": -0.033}
{"distance_angstrom": 6.67, "interaction_energy_ev": -0.015}
{"distance_angstrom": 7.67, "interaction_energy_ev": -0.009}
{"distance_angstrom": 9.67, "interaction_energy_ev": -0.004}

COCB(O)O and Cc1ccccc1, H···C:

{"distance_angstrom": 1.99, "interaction_energy_ev": -0.123}
{"distance_angstrom": 2.19, "interaction_energy_ev": -0.231}
{"distance_angstrom": 2.39, "interaction_energy_ev": -0.256}
{"distance_angstrom": 2.59, "interaction_energy_ev": -0.243}
{"distance_angstrom": 2.79, "interaction_energy_ev": -0.214}
{"distance_angstrom": 3.09, "interaction_energy_ev": -0.167}
{"distance_angstrom": 3.39, "interaction_energy_ev": -0.127}
{"distance_angstrom": 3.89, "interaction_energy_ev": -0.079}
{"distance_angstrom": 4.39, "interaction_energy_ev": -0.051}
{"distance_angstrom": 5.39, "interaction_energy_ev": -0.023}
{"distance_angstrom": 6.39, "interaction_energy_ev": -0.013}
{"distance_angstrom": 8.39, "interaction_energy_ev": -0.005}

Clc1ccccc1 and OCCO, Cl···H:

{"distance_angstrom": 2.13, "interaction_energy_ev": -0.098}
{"distance_angstrom": 2.33, "interaction_energy_ev": -0.186}
{"distance_angstrom": 2.53, "interaction_energy_ev": -0.206}
{"distance_angstrom": 2.73, "interaction_energy_ev": -0.195}
{"distance_angstrom": 2.93, "interaction_energy_ev": -0.172}
{"distance_angstrom": 3.23, "interaction_energy_ev": -0.134}
{"distance_angstrom": 3.53, "interaction_energy_ev": -0.102}
{"distance_angstrom": 4.03, "interaction_energy_ev": -0.064}
{"distance_angstrom": 4.53, "interaction_energy_ev": -0.042}
{"distance_angstrom": 5.53, "interaction_energy_ev": -0.020}
{"distance_angstrom": 6.53, "interaction_energy_ev": -0.011}
{"distance_angstrom": 8.53, "interaction_energy_ev": -0.004}

CN(C)CP and c1cnc[nH]1, N···H:

{"distance_angstrom": 1.52, "interaction_energy_ev": -0.167}
{"distance_angstrom": 1.72, "interaction_energy_ev": -0.359}
{"distance_angstrom": 1.92, "interaction_energy_ev": -0.402}
{"distance_angstrom": 2.12, "interaction_energy_ev": -0.379}
{"distance_angstrom": 2.32, "interaction_energy_ev": -0.331}
{"distance_angstrom": 2.62, "interaction_energy_ev": -0.254}
{"distance_angstrom": 2.92, "interaction_energy_ev": -0.188}
{"distance_angstrom": 3.42, "interaction_energy_ev": -0.113}
{"distance_angstrom": 3.92, "interaction_energy_ev": -0.069}
{"distance_angstrom": 4.92, "interaction_energy_ev": -0.029}
{"distance_angstrom": 5.92, "interaction_energy_ev": -0.014}
{"distance_angstrom": 7.92, "interaction_energy_ev": -0.005}